Calculated positions (Å), displacements from the relaxed shape (Å), forces (eV/Å, ±0.009) and work on the way back, half of force times distance (eV), distorted molecules. Atoms in the order of the SMILES, hydrogens last

# Nc1ccc(C[C@H](O)[C@H](O)C(F)F)cc1

{"atoms": ["N", "C", "C", "C", "C", "C", "C", "O", "C", "O", "C", "F", "F", "C", "C", "H", "H", "H", "H", "H", "H", "H", "H", "H", "H", "H", "H", "H"],
 "positions": [[1.604, 2.503, -3.776], [0.961, 1.544, -2.784], [-0.077, 2.03, -2.159], [-0.646, 1.318, -1.227], [-0.21, 0.053, -1.05], [-0.98, -0.778, 0.013], [-0.107, -0.514, 1.468], [1.016, -1.012, 1.383], [-0.814, -1.489, 2.328], [-2.284, -1.016, 2.544], [-0.068, -1.351, 3.6], [-0.182, -0.072, 4.257], [-0.674, -1.985, 4.853], [0.616, -0.443, -1.792], [1.344, 0.173, -2.979], [1.037, 3.45, -4.107], [2.005, 1.979, -4.466], [-0.292, 3.142, -2.149], [-1.382, 1.851, -0.38], [-2.138, -0.565, 0.121], [-0.748, -1.92, -0.288], [-0.29, 0.472, 1.69], [1.429, -0.403, 0.523], [-0.739, -2.561, 2.112], [-2.662, -1.578, 3.334], [0.821, -1.566, 3.708], [1.04, -1.621, -1.83], [2.183, -0.217, -3.577]],
 "displacements": [[-0.047, -0.053, 0.013], [-0.017, -0.168, 0.118], [-0.081, -0.191, -0.121], [-0.03, -0.078, -0.114], [0.084, 0.012, -0.036], [-0.055, 0.046, -0.027], [0.14, 0.101, 0.077], [-0.112, -0.049, 0.038], [0.038, 0.008, -0.139], [-0.072, 0.138, -0.046], [0.059, -0.026, -0.186], [-0.001, -0.031, 0.049], [0.106, 0.09, 0.125], [-0.062, 0.014, 0.088], [0.037, -0.187, -0.166], [-0.096, 0.073, -0.054], [-0.029, -0.111, 0.128], [-0.029, -0.127, -0.055], [-0.011, 0.039, 0.077], [-0.153, 0.029, -0.027], [0.085, -0.043, -0.057], [0.078, 0.043, -0.007], [-0.093, 0.085, -0.085], [-0.013, -0.015, -0.061], [-0.1, 0.029, -0.027], [-0.089, 0.075, -0.042], [0.098, -0.114, 0.004], [0.126, -0.165, -0.102]],
 "forces": [[-3.194, 3.065, 3.184], [5.613, -0.104, -9.102], [-2.048, 5.586, 1.584], [-3.927, 2.391, 4.899], [-8.874, 0.602, 7.865], [1.033, -1.076, 0.147], [-10.7, -1.765, -3.381], [10.838, 0.971, -5.091], [-3.667, 0.968, 3.815], [1.765, -2.685, 1.563], [-10.167, 3.749, 6.443], [0.619, -0.29, -2.694], [0.483, -1.066, -2.999], [11.7, -9.19, -10.26], [-2.877, 2.602, 5.106], [1.853, -3.862, 1.145], [1.074, -0.949, -2.482], [0.328, -1.431, -0.594], [1.714, -1.672, -2.622], [2.609, -0.31, -0.34], [-0.859, 2.384, 1.017], [-0.027, 2.417, 1.055], [-0.651, -2.847, 3.174], [-0.185, 0.447, -0.894], [1.372, 1.609, -2.212], [8.787, -2.511, 0.122], [-1.848, 2.807, 1.003], [-0.765, 0.164, 0.552]],
 "work": [[-0.015], [0.576], [0.546], [0.314], [0.511], [0.055], [0.968], [0.727], [0.331], [0.285], [0.948], [0.062], [0.21], [0.878], [0.72], [0.261], [0.122], [-0.102], [0.143], [0.199], [0.117], [-0.047], [0.226], [-0.025], [0.015], [0.488], [0.249], [0.09]]}

Sum of the work: 8.851 eV. Energy above the relaxed shape: 9.070 eV

# C/N=C(/C=O)COC

{"atoms": ["C", "N", "C", "C", "O", "C", "O", "C", "H", "H", "H", "H", "H", "H", "H", "H", "H"],
 "positions": [[2.191, 0.012, 0.352], [0.858, 0.387, 1.258], [-0.259, 0.49, 0.749], [-1.24, 0.522, 1.498], [-2.336, 0.825, 1.241], [-0.39, 0.756, -0.75], [-0.045, -0.284, -1.602], [-0.751, -1.382, -1.385], [3.1, 0.557, 0.926], [2.175, -0.794, 0.249], [2.092, 0.662, -0.567], [-0.93, 0.445, 2.798], [0.071, 1.59, -1.128], [-1.47, 0.83, -0.812], [-1.839, -1.373, -1.512], [-0.645, -1.679, -0.4], [-0.646, -2.065, -2.146]],
 "displacements": [[0.035, -0.187, -0.133], [-0.101, 0.069, -0.038], [-0.102, -0.096, 0.009], [0.068, -0.144, -0.191], [0.113, -0.039, -0.103], [0.029, -0.038, -0.013], [-0.032, 0.024, -0.083], [0.059, 0.068, -0.106], [0.105, -0.018, -0.139], [-0.158, 0.065, -0.042], [-0.008, -0.05, -0.092], [0.093, -0.072, 0.056], [-0.078, -0.063, -0.035], [0.013, -0.169, 0.063], [0.029, -0.142, -0.071], [0.035, 0.143, -0.142], [-0.16, 0.15, -0.168]],
 "forces": [[-0.66, 26.608, 4.234], [6.212, -2.415, 1.513], [10.255, 0.172, -11.099], [-7.173, 0.796, 13.696], [-4.402, 0.579, -1.357], [-3.267, -2.221, 0.558], [2.036, 1.956, -1.163], [-2.992, -0.915, -0.05], [-2.139, -2.032, -1.047], [-0.055, -21.715, -2.713], [0.204, -1.345, 0.62], [-0.546, -0.245, -3.325], [1.223, 2.144, -0.22], [-0.404, 0.81, -0.605], [-0.658, 1.51, 0.277], [0.61, -1.631, 1.926], [1.754, -2.055, -1.246]],
 "work": [[2.781], [0.426], [0.581], [1.609], [0.19], [0.009], [-0.039], [0.117], [0.021], [0.644], [-0.004], [0.11], [0.111], [0.09], [0.127], [0.243], [0.19]]}

Sum of the work: 7.205 eV. Energy above the relaxed shape: 6.468 eV

# FC(F)[C@H](Cl)c1ccccc1

{"atoms": ["F", "C", "F", "C", "Cl", "C", "C", "C", "C", "C", "C", "H", "H", "H", "H", "H", "H", "H"],
 "positions": [[1.188, 0.617, -2.291], [1.434, -0.43, -2.101], [0.287, -1.419, -2.476], [1.506, -0.552, -0.496], [2.078, -2.326, 0.031], [0.241, 0.033, 0.343], [-0.795, -1.059, 0.406], [-2.1, -0.447, 0.833], [-1.775, 0.791, 1.431], [-1.022, 1.771, 1.407], [0.241, 1.265, 0.879], [2.459, -0.972, -2.377], [2.317, -0.041, -0.278], [-0.87, -1.846, -0.214], [-2.916, -1.069, 1.024], [-2.892, 1.209, 2.023], [-1.111, 2.486, 1.75], [1.045, 1.821, 0.643]],
 "displacements": [[-0.08, -0.117, 0.104], [-0.022, 0.121, -0.099], [-0.109, -0.152, -0.041], [-0.052, 0.026, -0.012], [0.035, -0.094, 0.047], [-0.066, 0.153, 0.137], [0.023, -0.122, 0.104], [-0.125, 0.013, -0.072], [0.241, -0.043, 0.014], [-0.127, 0.121, 0.082], [-0.022, 0.092, 0.156], [0.106, -0.035, 0.106], [-0.073, -0.111, -0.063], [-0.086, 0.097, -0.124], [-0.073, 0.029, 0.047], [0.025, 0.008, 0.137], [-0.191, -0.168, 0.025], [-0.091, 0.013, -0.008]],
 "forces": [[-4.462, 18.695, -5.837], [3.951, -22.112, 7.631], [2.344, 2.301, 0.006], [-3.981, -2.845, 0.141], [-0.898, 1.997, -0.66], [1.415, -6.555, -2.371], [-3.341, 7.678, 1.593], [7.604, -1.186, 0.131], [-14.802, -3.468, 3.158], [11.244, -17.734, -10.945], [-2.681, 0.188, -0.227], [-2.226, 1.319, -0.827], [3.972, 2.586, 1.222], [0.833, -2.957, -1.685], [-1.474, -0.215, 0.168], [2.659, -1.232, -1.434], [-2.829, 21.404, 10.249], [2.672, 2.138, -0.313]],
 "work": [[1.219], [1.759], [0.303], [-0.066], [0.125], [0.711], [0.424], [0.488], [1.687], [2.236], [-0.02], [0.185], [0.327], [0.075], [-0.055], [0.07], [1.4], [0.106]]}

Sum of the work: 10.972 eV. Energy above the relaxed shape: 10.144 eV

# COC(S)(COc1ccccc1)OC

{"atoms": ["C", "O", "C", "S", "C", "O", "C", "C", "C", "C", "C", "C", "O", "C", "H", "H", "H", "H", "H", "H", "H", "H", "H", "H", "H", "H", "H", "H"],
 "positions": [[-3.739, 2.028, 0.608], [-2.919, 0.995, 0.195], [-1.378, 1.413, -0.183], [-1.474, 2.283, -1.683], [-0.705, -0.025, -0.278], [0.574, 0.232, -0.229], [1.386, -0.783, -0.698], [2.73, -0.61, -0.597], [3.756, -1.697, -0.881], [3.312, -2.744, -0.866], [1.89, -3.219, -0.868], [1.226, -2.071, -0.48], [-0.861, 2.152, 0.908], [-0.867, 1.353, 2.26], [-3.882, 2.629, -0.456], [-4.772, 1.574, 0.993], [-3.346, 2.708, 1.263], [-0.031, 2.646, -1.724], [-0.942, -0.737, 0.599], [-1.179, -0.577, -1.278], [3.149, 0.246, -0.65], [4.869, -1.274, -0.74], [3.844, -3.608, -1.257], [1.348, -4.193, -1.072], [-0.171, -2.558, -0.549], [-0.618, 2.172, 2.981], [-1.646, 0.741, 2.513], [-0.006, 0.777, 2.177]],
 "displacements": [[-0.041, 0.009, 0.17], [-0.115, 0.052, 0.023], [0.1, 0.103, -0.13], [-0.105, -0.061, -0.121], [0.062, -0.001, -0.026], [-0.036, -0.008, 0.155], [-0.048, 0.047, -0.128], [-0.063, -0.078, 0.079], [0.047, -0.146, -0.014], [0.027, 0.133, 0.088], [-0.043, -0.055, -0.021], [0.229, 0.077, 0.175], [0.082, 0.076, -0.073], [-0.058, -0.036, 0.038], [-0.07, -0.03, -0.02], [-0.123, 0.016, 0.314], [0.002, 0.089, -0.014], [0.013, 0.158, -0.256], [0.021, -0.073, -0.013], [-0.006, -0.079, -0.132], [0.046, -0.255, -0.043], [0.109, 0.038, 0.209], [-0.158, 0.063, -0.153], [-0.242, -0.006, -0.159], [-0.121, -0.163, 0.03], [-0.008, 0.018, 0.017], [0.08, -0.119, 0.032], [-0.034, 0.087, -0.015]],
 "forces": [[-3.266, -0.189, -4.762], [3.402, -0.98, -0.307], [-2.355, -2.467, 4.0], [2.567, 1.37, -0.793], [-6.072, -1.459, -0.564], [4.228, 0.055, -2.044], [2.718, 3.003, 3.085], [1.327, -4.009, -2.239], [6.419, 22.034, 2.788], [-7.371, -23.821, -3.298], [1.602, 3.502, 1.387], [-10.029, -8.323, -1.901], [-1.262, -1.64, 0.559], [2.591, 4.264, -1.729], [-0.634, -0.734, 2.799], [2.318, 0.979, -0.923], [1.172, 1.42, 1.998], [-2.565, -0.682, 0.146], [-0.492, 1.249, -1.157], [1.507, 1.451, 2.31], [2.396, 6.255, 0.276], [-2.563, -1.476, -0.904], [1.162, -0.143, 0.698], [1.56, 1.314, 0.577], [3.43, 1.838, 0.594], [-0.729, -0.803, -0.577], [-2.579, -0.859, 0.037], [1.521, -1.15, -0.054]],
 "work": [[0.339], [0.225], [0.505], [0.129], [0.18], [0.235], [0.192], [-0.026], [1.477], [1.829], [0.145], [1.635], [0.134], [0.185], [-0.005], [0.28], [-0.05], [0.089], [0.043], [0.214], [0.748], [0.262], [0.15], [0.239], [0.348], [0.009], [0.051], [0.075]]}

Sum of the work: 9.637 eV. Energy above the relaxed shape: 9.984 eV

# FCc1cccc(/C=C/C(F)F)c1

{"atoms": ["F", "C", "C", "C", "C", "C", "C", "C", "C", "C", "F", "F", "C", "H", "H", "H", "H", "H", "H", "H", "H", "H"],
 "positions": [[-2.694, 2.143, 0.684], [-1.457, 2.66, 1.173], [-0.32, 1.798, 0.899], [0.863, 2.189, 1.381], [2.046, 1.308, 1.284], [1.851, 0.169, 0.504], [0.627, -0.289, -0.004], [0.522, -1.559, -0.637], [-0.591, -2.039, -1.295], [-0.537, -3.251, -2.009], [-0.912, -3.172, -3.339], [-1.513, -4.114, -1.559], [-0.418, 0.62, 0.315], [-1.609, 2.911, 2.211], [-1.295, 3.647, 0.74], [1.0, 3.007, 2.016], [3.06, 1.581, 1.603], [2.733, -0.485, 0.414], [1.397, -2.103, -0.703], [-1.46, -1.386, -1.339], [0.358, -3.784, -2.005], [-1.548, 0.315, -0.125]],
 "displacements": [[-0.013, 0.015, 0.004], [0.059, -0.013, -0.01], [0.022, 0.029, -0.039], [-0.049, 0.043, -0.042], [0.034, -0.019, 0.067], [-0.015, 0.039, -0.02], [0.006, -0.033, -0.032], [0.008, -0.037, 0.066], [-0.022, -0.049, 0.035], [0.009, 0.045, 0.023], [-0.058, -0.039, 0.01], [-0.015, 0.012, -0.04], [0.065, 0.043, 0.069], [0.052, 0.076, -0.039], [0.072, 0.009, 0.043], [-0.023, -0.069, 0.05], [0.079, -0.037, 0.008], [0.009, 0.025, 0.051], [-0.021, 0.018, 0.026], [0.049, 0.069, 0.025], [-0.057, 0.02, -0.037], [-0.087, 0.017, -0.011]],
 "forces": [[1.331, 0.544, 0.427], [-2.319, 1.204, -0.491], [-0.579, 0.912, 0.878], [5.401, -1.855, 1.189], [-2.627, 1.402, -1.412], [1.84, -1.277, 0.589], [-0.078, 2.85, 2.068], [-3.18, -0.225, -1.751], [1.713, 3.517, 1.834], [-2.715, -2.432, -1.97], [0.588, 0.969, 0.052], [0.086, -0.177, 0.83], [-4.387, -5.004, -4.421], [-0.02, -0.585, 0.574], [-0.199, -0.072, -0.569], [-0.134, 1.535, 0.594], [-0.772, -0.027, 0.117], [-0.429, 0.216, -0.224], [1.733, -1.193, 0.049], [-0.099, -0.558, -0.104], [1.727, -0.593, 0.293], [3.116, 0.85, 1.449]],
 "work": [[0.004], [0.074], [0.01], [0.197], [0.105], [0.045], [0.08], [0.066], [0.073], [0.09], [0.036], [0.018], [0.403], [0.034], [0.02], [0.037], [0.03], [0.005], [0.028], [0.023], [0.061], [0.136]]}

Sum of the work: 1.574 eV. Energy above the relaxed shape: 1.631 eV